**Enthalpies of homolysis of C#CCNC(=O)NOC(C)=O (calculated, gas phase, 298.15 K, ±0.02 eV)**

| bond | radicals formed | enthalpy of homolysis (eV) |
| --- | --- | --- |
| C-H | [C]#CCNC(=O)NOC(C)=O + hydrogen atom ([H]) | 5.799 |
| C-C | [C]#C + [CH2]NC(=O)NOC(C)=O | 5.064 |
| N-H | C#CC[N]C(=O)NOC(C)=O + hydrogen atom ([H]) | 4.642 |
| C-H | C#CCNC(=O)NOC([CH2])=O + hydrogen atom ([H]) | 4.284 |
| C-C | C#CCNC(=O)NO[C]=O + methyl radical ([CH3]) | 4.159 |
| C-N | C#CC[NH] + CC(=O)ON[C]=O | 4.155 |
| N-H | C#CCNC(=O)[N]OC(C)=O + hydrogen atom ([H]) | 4.029 |
| C-H | C#C[CH]NC(=O)NOC(C)=O + hydrogen atom ([H]) | 3.584 |
| C-N | C#C[CH2] + CC(=O)ONC([NH])=O | 3.514 |
| C-N | C#CCN[C]=O + CC(=O)O[NH] | 3.446 |
| C-O | C#CCNC(=O)N[O] + acetyl radical (C[C]=O) | 2.865 |
| N-O | C#CCNC([NH])=O + CC([O])=O | 2.505 |